Relaxed molecules, calculated positions (Å). Atoms in the order of the SMILES, hydrogens last

21
C6H12N2O
N 2.572 1.786 -0.384
C 1.232 1.684 -0.166
O 0.508 2.663 -0.152
C 0.710 0.277 0.022
C -0.051 -0.195 -1.251
C -1.487 -0.471 -0.789
C -1.345 -0.821 0.687
N -0.772 -2.164 0.809
C -0.323 0.203 1.158
H 2.951 2.689 -0.603
H 3.153 0.975 -0.455
H 1.537 -0.403 0.221
H -0.022 0.556 -2.039
H 0.409 -1.104 -1.631
H -2.094 0.429 -0.880
H -1.969 -1.262 -1.364
H -2.295 -0.711 1.221
H -1.418 -2.854 0.445
H -0.623 -2.394 1.784
H -0.803 1.177 1.256
H 0.129 -0.057 2.115

Bonds of each atom but hydrogen, with their lengths:
N1: C2 1.361, H10 1.003, H11 1.000
C2: N1 1.361, O3 1.218, C4 1.512
O3: C2 1.218
C4: C2 1.512, C5 1.556, C9 1.537, H12 1.089
C5: C4 1.556, C6 1.534, H13 1.089, H14 1.087
C6: C5 1.534, C7 1.524, H15 1.089, H16 1.090
C7: C6 1.524, N8 1.465, C9 1.521, H17 1.095
N8: C7 1.465, H18 1.013, H19 1.013
C9: C4 1.537, C7 1.521, H20 1.090, H21 1.090

Double bond: C2=O3

SMILES: NC(=O)[C@@H]1CC[C@@H](N)C1


20
C4H8BF3O4
O -2.153 1.617 3.021
B -2.032 1.082 1.780
O -3.042 0.353 1.241
C -0.694 1.322 0.976
O -0.801 0.624 -0.272
C 0.322 0.756 -1.085
O 1.461 0.137 -0.534
C 1.363 -1.261 -0.448
C 2.058 -1.927 -1.615
F 3.352 -1.619 -1.667
F 1.516 -1.575 -2.787
F 1.957 -3.256 -1.504
H -3.003 1.416 3.418
H -2.799 0.053 0.360
H 0.176 0.967 1.535
H -0.535 2.391 0.788
H 0.057 0.310 -2.043
H 0.603 1.802 -1.203
H 1.863 -1.590 0.461
H 0.327 -1.600 -0.424

Bonds of each atom but hydrogen, with their lengths:
O1: B2 1.357, H13 0.959
B2: O1 1.357, O3 1.357, C4 1.579
O3: B2 1.357, H14 0.962
C4: B2 1.579, O5 1.434, H15 1.093, H16 1.097
O5: C4 1.434, C6 1.393
C6: O5 1.393, O7 1.409, H17 1.089, H18 1.089
O7: C6 1.409, C8 1.404
C8: O7 1.404, C9 1.513, H19 1.088, H20 1.090
C9: C8 1.513, F10 1.331, F11 1.338, F12 1.337
F10: C9 1.331
F11: C9 1.338
F12: C9 1.337

SMILES: OB(O)COCOCC(F)(F)F


22
C6H11NO3S
C -2.884 -1.926 -2.924
O -1.673 -1.766 -2.174
C -1.678 -0.732 -1.323
O -2.624 0.001 -1.181
C -0.347 -0.630 -0.629
C -0.294 0.245 0.597
N -1.173 0.993 1.107
O 0.939 0.119 1.143
C 1.160 0.917 2.312
S 2.820 0.659 2.900
C 3.717 1.476 1.570
H -2.727 -2.802 -3.541
H -3.065 -1.048 -3.537
H -3.726 -2.072 -2.252
H 0.376 -0.255 -1.356
H -0.006 -1.631 -0.368
H -2.016 0.957 0.543
H 0.473 0.620 3.101
H 0.986 1.964 2.071
H 3.546 0.966 0.627
H 4.774 1.425 1.818
H 3.418 2.519 1.494

Bonds of each atom but hydrogen, with their lengths:
C1: O2 1.433, H12 1.083, H13 1.086, H14 1.087
O2: C1 1.433, C3 1.339
C3: O2 1.339, O4 1.205, C5 1.505
O4: C3 1.205
C5: C3 1.505, C6 1.507, H15 1.092, H16 1.089
C6: C5 1.507, N7 1.262, O8 1.354
N7: C6 1.262, H17 1.015
O8: C6 1.354, C9 1.433
C9: O8 1.433, S10 1.780, H18 1.088, H19 1.088
S10: C9 1.780, C11 1.800
C11: S10 1.800, H20 1.086, H21 1.087, H22 1.088

Double bonds: C3=O4, C6=N7

SMILES: COC(=O)CC(=N)OCSC


18
C6H10SSi
Si -1.539 -2.992 -2.331
C -1.207 -1.269 -1.748
C -0.437 -0.996 -0.675
C -0.155 0.336 -0.185
C 0.621 0.577 0.891
C 0.912 1.898 1.392
C 1.688 2.111 2.468
S 2.116 3.647 3.175
H -1.071 -3.183 -3.719
H -2.984 -3.295 -2.301
H -0.824 -3.930 -1.443
H -1.643 -0.423 -2.274
H 0.016 -1.814 -0.121
H -0.598 1.168 -0.723
H 1.059 -0.262 1.422
H 0.476 2.741 0.866
H 2.126 1.275 3.000
H 1.444 4.411 2.307

Bonds of each atom but hydrogen, with their lengths:
Si1: C2 1.849, H9 1.477, H10 1.477, H11 1.476
C2: Si1 1.849, C3 1.349, H12 1.087
C3: C2 1.349, C4 1.447, H13 1.087
C4: C3 1.447, C5 1.348, H14 1.085
C5: C4 1.348, C6 1.442, H15 1.085
C6: C5 1.442, C7 1.344, H16 1.085
C7: C6 1.344, S8 1.744, H17 1.083
S8: C7 1.744, H18 1.337

Double bonds: C2=C3, C4=C5, C6=C7

SMILES: [SiH3]/C=C/C=C/C=C/S


17
C5H9N3
C -2.025 0.294 1.037
N -0.664 0.254 0.534
C 0.282 -0.024 1.610
C -0.529 -0.626 -0.563
C 0.480 -0.551 -1.447
C 1.486 0.481 -1.417
N 2.481 0.447 -2.258
N 3.351 0.401 -2.992
H -2.099 1.048 1.818
H -2.340 -0.672 1.459
H -2.707 0.563 0.234
H 0.215 0.765 2.357
H 0.075 -0.986 2.099
H 1.295 -0.050 1.217
H -1.287 -1.397 -0.683
H 0.544 -1.293 -2.230
H 1.445 1.344 -0.774

Bonds of each atom but hydrogen, with their lengths:
C1: N2 1.452, H9 1.088, H10 1.100, H11 1.087
N2: C1 1.452, C3 1.459, C4 1.413
C3: N2 1.459, H12 1.089, H13 1.099, H14 1.087
C4: N2 1.413, C5 1.344, H15 1.088
C5: C4 1.344, C6 1.442, H16 1.081
C6: C5 1.442, N7 1.303, H17 1.077
N7: C6 1.303, N8 1.139
N8: N7 1.139

Double bonds: C4=C5, C6=N7, N7=N8

SMILES: CN(C)/C=C\C=[N+]=[N-]


21
C8H9NO3
C 1.704 1.303 -3.155
C 0.709 0.758 -2.236
C -0.128 0.302 -1.497
C -1.083 -0.271 -0.547
C -1.400 0.693 0.603
C -0.156 0.619 1.500
C 0.305 -0.834 1.442
N -0.183 -1.629 2.607
O 0.602 -2.391 3.140
O -1.353 -1.470 2.930
C -0.377 -1.421 0.178
O -0.365 -2.577 -0.126
H 1.259 2.063 -3.794
H 2.107 0.517 -3.789
H 2.526 1.757 -2.607
H -1.961 -0.652 -1.063
H -2.269 0.327 1.147
H -1.598 1.702 0.250
H -0.351 0.944 2.519
H 0.637 1.241 1.085
H 1.378 -0.984 1.408

Bonds of each atom but hydrogen, with their lengths:
C1: C2 1.460, H13 1.088, H14 1.087, H15 1.087
C2: C1 1.460, C3 1.206
C3: C2 1.206, C4 1.464
C4: C3 1.464, C5 1.534, C11 1.532, H16 1.087
C5: C4 1.534, C6 1.535, H17 1.089, H18 1.087
C6: C5 1.535, C7 1.525, H19 1.087, H20 1.090
C7: C6 1.525, N8 1.492, C11 1.552, H21 1.084
N8: C7 1.492, O9 1.217, O10 1.224
O9: N8 1.217
O10: N8 1.224
C11: C4 1.532, C7 1.552, O12 1.195
O12: C11 1.195

Double bonds: N8=O9, C11=O12
Triple bond: C2#C3

SMILES: CC#C[C@@H]1CC[C@@H]([N+](=O)[O-])C1=O